Electron affinities of radicals (calculated, isolated molecules, 298.15 K, ±0.5 kcal/mol)

{"radical": "COc1ccc([S])cn1", "anion": "COc1ccc([S-])cn1", "electron_affinity_kcal_per_mol": 54.8}